## Calculated conformers (isolated molecules, atoms numbered as in the SMILES, hydrogens last, ±0.1 kcal/mol)

### CC(=O)CCC(=C=O)NC(C)=O

conformer: shape | relative energy (kcal/mol)
1: C1-C2-C4-C5 -176°; C2-C4-C5-C6 -179°; C4-C5-C6-C7 0°; C5-C6-N9-C10 -180°; C6-N9-C10-C11 179° | 0.00
2: C1-C2-C4-C5 -168°; C2-C4-C5-C6 -172°; C4-C5-C6-C7 -104°; C5-C6-N9-C10 -177°; C6-N9-C10-C11 -176° | 0.73

### CC(=O)CCC(=C=O)Oc1ccccc1

1: C1-C2-C4-C5 -166°; C2-C4-C5-C6 70°; C4-C5-C6-C7 -120°; C5-C6-O9-C10 -96°; C6-O9-C10-C11 164° | 0.00
2: C1-C2-C4-C5 166°; C2-C4-C5-C6 -72°; C4-C5-C6-C7 104°; C5-C6-O9-C10 -79°; C6-O9-C10-C11 167° | 0.68
3: C1-C2-C4-C5 176°; C2-C4-C5-C6 -178°; C4-C5-C6-C7 -118°; C5-C6-O9-C10 77°; C6-O9-C10-C11 -167° | 1.31

### CC(=O)CCC(=C=O)c1ccc([N+](=O)[O-])cc1

1: C1-C2-C4-C5 -169°; C2-C4-C5-C6 70°; C4-C5-C6-C7 -99°; C5-C6-C9-C10 -176°; C11-C12-N13-O14 180° | 0.00
2: C1-C2-C4-C5 179°; C2-C4-C5-C6 177°; C4-C5-C6-C7 109°; C5-C6-C9-C10 -12°; C11-C12-N13-O14 0° | 1.38
3: C1-C2-C4-C5 -173°; C2-C4-C5-C6 -173°; C4-C5-C6-C7 -108°; C5-C6-C9-C10 9°; C11-C12-N13-O14 179° | 1.38
4: C1-C2-C4-C5 -175°; C2-C4-C5-C6 -178°; C4-C5-C6-C7 -2°; C5-C6-C9-C10 -176°; C11-C12-N13-O14 -178° | 1.41

### CC(=O)CCC(O)=C=O

1: C1-C2-C4-C5 168°; C2-C4-C5-C6 63°; C4-C5-C6-O7 -89°; C5-C6-O7-H17 49°; hydrogen bond O7-H···O3 1.85 Å | 0.00
2: C1-C2-C4-C5 -178°; C2-C4-C5-C6 -176°; C4-C5-C6-O7 59°; C5-C6-O7-H17 85° | 2.52

### CC(=O)NC(=C=O)COC(C)=O

1: C1-C2-N4-C5 -177°; C2-N4-C5-C6 1°; N4-C5-C8-O9 -66°; C5-C8-O9-C10 -84°; C8-O9-C10-C11 176° | 0.00
2: C1-C2-N4-C5 176°; C2-N4-C5-C6 0°; N4-C5-C8-O9 66°; C5-C8-O9-C10 178°; C8-O9-C10-C11 -178° | 0.10
3: C1-C2-N4-C5 -9°; C2-N4-C5-C6 79°; N4-C5-C8-O9 -101°; C5-C8-O9-C10 64°; C8-O9-C10-C11 -178°; hydrogen bond N4-H···O12 2.24 Å | 2.06

### CC(=O)NC(=C=O)Cc1ccccc1

1: C1-C2-N4-C5 -176°; C2-N4-C5-C6 -1°; N4-C5-C8-C9 -53°; C5-C8-C9-C10 125° | 0.00
2: C1-C2-N4-C5 177°; C2-N4-C5-C6 1°; N4-C5-C8-C9 54°; C5-C8-C9-C10 -120° | 0.00
3: C1-C2-N4-C5 -177°; C2-N4-C5-C6 -1°; N4-C5-C8-C9 -55°; C5-C8-C9-C10 117° | 0.01
4: C1-C2-N4-C5 -176°; C2-N4-C5-C6 -1°; N4-C5-C8-C9 -55°; C5-C8-C9-C10 -49° | 0.01